Conformers of O=C(Cc1cccc(Cl)c1)c1ccco1 (computed, gas phase, atoms numbered as in the SMILES, hydrogens last, machine-learned potential, ±0.004 eV)

conformer: shape | relative energy (eV)
1: O1-C2-C3-C4 96°; C2-C3-C4-C5 -72°; O1-C2-C11-C12 -3° | 0.000
2: O1-C2-C3-C4 97°; C2-C3-C4-C5 112°; O1-C2-C11-C12 -4° | 0.012
3: O1-C2-C3-C4 95°; C2-C3-C4-C5 105°; O1-C2-C11-C12 -4° | 0.013
4: O1-C2-C3-C4 0°; C2-C3-C4-C5 -88°; O1-C2-C11-C12 0° | 0.049
5: O1-C2-C3-C4 -102°; C2-C3-C4-C5 52°; O1-C2-C11-C12 178° | 0.058